Conformers, calculated (gas phase, atoms numbered as in the SMILES, hydrogens last, machine-learned potential, ±0.004 eV)

**CN[C@]1(N(C)[C@H](SC)S(N)(=O)=O)C[C@H](C=O)[C@@](NN)(P(C)C)C1**

| conformer | shape | energy above the lowest (eV) |
| --- | --- | --- |
| 1 | C1-N2-C3-N4 -57°; N2-C3-N4-C5 78°; C3-N4-C6-S7 -145°; N4-C6-S7-C8 76°; N4-C6-S9-N10 -168°; hydrogen bond N2-H···O11 2.27 Å; hydrogen bond N18-H···N2 2.03 Å | 0.000 |
| 2 | C1-N2-C3-N4 -58°; N2-C3-N4-C5 -54°; C3-N4-C6-S7 -121°; N4-C6-S7-C8 149°; N4-C6-S9-N10 65° | 0.005 |
| 3 | C1-N2-C3-N4 64°; N2-C3-N4-C5 68°; C3-N4-C6-S7 -80°; N4-C6-S7-C8 143°; N4-C6-S9-N10 80° | 0.035 |
| 4 | C1-N2-C3-N4 -60°; N2-C3-N4-C5 148°; C3-N4-C6-S7 -104°; N4-C6-S7-C8 137°; N4-C6-S9-N10 178°; hydrogen bond N19-H···O16 2.12 Å | 0.055 |
| 5 | C1-N2-C3-N4 70°; N2-C3-N4-C5 68°; C3-N4-C6-S7 53°; N4-C6-S7-C8 129°; N4-C6-S9-N10 96° | 0.162 |

**CN[C@]1(N(C)[C@H](SC)S(N)(=O)=O)C[C@@H](C=O)[C@@](NN)(P(C)C)C1**

| conformer | shape | energy above the lowest (eV) |
| --- | --- | --- |
| 1 | C1-N2-C3-N4 72°; N2-C3-N4-C5 -165°; C3-N4-C6-S7 -137°; N4-C6-S7-C8 145°; N4-C6-S9-N10 79° | 0.000 |
| 2 | C1-N2-C3-N4 87°; N2-C3-N4-C5 76°; C3-N4-C6-S7 -140°; N4-C6-S7-C8 71°; N4-C6-S9-N10 -156° | 0.117 |
| 3 | C1-N2-C3-N4 72°; N2-C3-N4-C5 69°; C3-N4-C6-S7 -83°; N4-C6-S7-C8 142°; N4-C6-S9-N10 80° | 0.120 |
| 4 | C1-N2-C3-N4 59°; N2-C3-N4-C5 -148°; C3-N4-C6-S7 -115°; N4-C6-S7-C8 -45°; N4-C6-S9-N10 -165° | 0.141 |
| 5 | C1-N2-C3-N4 -52°; N2-C3-N4-C5 166°; C3-N4-C6-S7 -76°; N4-C6-S7-C8 -54°; N4-C6-S9-N10 -162°; hydrogen bond N18-H···N2 2.09 Å | 0.240 |